Computed bond lengths and angles (isolated molecules, atoms numbered as in the SMILES, hydrogens last)

CC(=O)O[C@@H]1CC[C@@H]1c1ccncc1:

{"bond": "C1-C2", "length_angstrom": 1.497}
{"bond": "C2=O3", "length_angstrom": 1.205}
{"bond": "C2-O4", "length_angstrom": 1.348}
{"bond": "O4-C5", "length_angstrom": 1.422}
{"bond": "C5-C6", "length_angstrom": 1.526}
{"bond": "C6-C7", "length_angstrom": 1.547}
{"bond": "C7-C8", "length_angstrom": 1.550}
{"bond": "C8-C9", "length_angstrom": 1.501}
{"bond": "C9:C10", "length_angstrom": 1.395}
{"bond": "C10:C11", "length_angstrom": 1.388}
{"bond": "C11:N12", "length_angstrom": 1.336}
{"bond": "N12:C13", "length_angstrom": 1.334}
{"bond": "C13:C14", "length_angstrom": 1.390}
{"bond": "C8-C5", "length_angstrom": 1.558}
{"bond": "C14:C9", "length_angstrom": 1.392}
{"bond": "C1-H15", "length_angstrom": 1.084}
{"bond": "C1-H16", "length_angstrom": 1.087}
{"bond": "C1-H17", "length_angstrom": 1.089}
{"bond": "C5-H18", "length_angstrom": 1.088}
{"bond": "C6-H19", "length_angstrom": 1.086}
{"bond": "C6-H20", "length_angstrom": 1.088}
{"bond": "C7-H21", "length_angstrom": 1.087}
{"bond": "C7-H22", "length_angstrom": 1.087}
{"bond": "C8-H23", "length_angstrom": 1.087}
{"bond": "C10-H24", "length_angstrom": 1.082}
{"bond": "C11-H25", "length_angstrom": 1.083}
{"bond": "C13-H26", "length_angstrom": 1.083}
{"bond": "C14-H27", "length_angstrom": 1.081}

{"angle": "C1-C2-O3", "value_degrees": 125.9}
{"angle": "C1-C2-O4", "value_degrees": 111.0}
{"angle": "O3-C2-O4", "value_degrees": 123.1}
{"angle": "C2-O4-C5", "value_degrees": 114.9}
{"angle": "O4-C5-C6", "value_degrees": 113.8}
{"angle": "O4-C5-C8", "value_degrees": 118.1}
{"angle": "C6-C5-C8", "value_degrees": 89.9}
{"angle": "C5-C6-C7", "value_degrees": 87.9}
{"angle": "C6-C7-C8", "value_degrees": 89.5}
{"angle": "C7-C8-C9", "value_degrees": 116.6}
{"angle": "C7-C8-C5", "value_degrees": 86.6}
{"angle": "C9-C8-C5", "value_degrees": 113.1}
{"angle": "C8-C9-C10", "value_degrees": 119.4}
{"angle": "C8-C9-C14", "value_degrees": 123.8}

BrC=C=COc1ccccc1:

{"bond": "Br1-C2", "length_angstrom": 1.906}
{"bond": "C2=C3", "length_angstrom": 1.298}
{"bond": "C3=C4", "length_angstrom": 1.313}
{"bond": "C4-O5", "length_angstrom": 1.363}
{"bond": "O5-C6", "length_angstrom": 1.388}
{"bond": "C6:C7", "length_angstrom": 1.389}
{"bond": "C7:C8", "length_angstrom": 1.390}
{"bond": "C8:C9", "length_angstrom": 1.391}
{"bond": "C9:C10", "length_angstrom": 1.390}
{"bond": "C10:C11", "length_angstrom": 1.391}
{"bond": "C11:C6", "length_angstrom": 1.386}
{"bond": "C2-H12", "length_angstrom": 1.078}
{"bond": "C4-H13", "length_angstrom": 1.080}
{"bond": "C7-H14", "length_angstrom": 1.081}
{"bond": "C8-H15", "length_angstrom": 1.081}
{"bond": "C9-H16", "length_angstrom": 1.080}
{"bond": "C10-H17", "length_angstrom": 1.081}
{"bond": "C11-H18", "length_angstrom": 1.080}

{"angle": "Br1-C2-C3", "value_degrees": 121.6}
{"angle": "C2-C3-C4", "value_degrees": 174.6}
{"angle": "C3-C4-O5", "value_degrees": 126.4}
{"angle": "C4-O5-C6", "value_degrees": 117.2}
{"angle": "O5-C6-C7", "value_degrees": 121.2}
{"angle": "O5-C6-C11", "value_degrees": 117.3}
{"angle": "C7-C6-C11", "value_degrees": 121.5}
{"angle": "C6-C7-C8", "value_degrees": 118.9}
{"angle": "C7-C8-C9", "value_degrees": 120.5}
{"angle": "C8-C9-C10", "value_degrees": 119.8}
{"angle": "C9-C10-C11", "value_degrees": 120.3}
{"angle": "C10-C11-C6", "value_degrees": 119.1}